Conformers of CCO[C@@H]1C[C@H]1OCC (computed, gas phase, atoms numbered as in the SMILES, hydrogens last, ±0.1 kcal/mol):

conformer: shape | ΔE (kcal/mol)
1: C1-C2-O3-C4 180°; C2-O3-C4-C5 153°; C5-C6-O7-C8 153°; C6-O7-C8-C9 -179° | 0.00
2: C1-C2-O3-C4 179°; C2-O3-C4-C5 -80°; C5-C6-O7-C8 154°; C6-O7-C8-C9 -179° | 0.12
3: C1-C2-O3-C4 179°; C2-O3-C4-C5 -82°; C5-C6-O7-C8 -81°; C6-O7-C8-C9 179° | 0.33
4: C1-C2-O3-C4 73°; C2-O3-C4-C5 148°; C5-C6-O7-C8 153°; C6-O7-C8-C9 179° | 0.86